## Proton affinities, calculated (gas phase, 298.15 K, ±0.6 kcal/mol)

### CNC1(NO)CN1

ion formed	atom	proton affinity (kcal/mol)
CNC1(NO)C[NH2+]1	N	223.7
C[NH2+]C1(NO)CN1	N	223.6
CNC1([NH2+]O)CN1	N	215.1

### CNC1(OC2CCC2CN)CCNC1

ion formed	atom	proton affinity (kcal/mol)
C[NH2+]C1(OC2CCC2CN)CCNC1	N	243.5
CNC1(OC2CCC2CN)CC[NH2+]C1	N	240.0
CNC1(OC2CCC2C[NH3+])CCNC1	N	237.0

### CNC1(S(C)(=O)=O)SC(OC)CC1CN

ion formed	atom	proton affinity (kcal/mol)
CNC1(S(C)(=O)=O)SC(OC)CC1C[NH3+]	N	236.6
C[NH2+]C1(S(C)(=O)=O)SC(OC)CC1CN	N	231.6

### CNC1(S(N)(=O)=O)CCCCC(NOC(C)=O)C1

ion formed	atom	proton affinity (kcal/mol)
C[NH2+]C1(S(N)(=O)=O)CCCCC(NOC(C)=O)C1	N	224.4
CNC1(S(N)(=O)=O)CCCCC([NH2+]OC(C)=O)C1	N	224.2
CNC1(S(N)(=O)=O)CCCCC(NOC(C)=[OH+])C1	O	215.6

### CNC1(S)Cc2c(SCNN)nnnc21

ion formed	atom	proton affinity (kcal/mol)
CNC1(S)Cc2c1nn[nH+]c2SCNN	N	227.6
CNC1(S)Cc2c(SCN[NH3+])nnnc21	N	222.1
CNC1(S)Cc2c(SC[NH2+]N)nnnc21	N	221.4
CNC1(S)Cc2c(SCNN)n[nH+]nc21	N	220.4
CNC1(S)Cc2c(SCNN)nn[nH+]c21	N	219.1
C[NH2+]C1(S)Cc2c(SCNN)nnnc21	N	214.6

### CNC1([N+](=O)[O-])CCC(CNC2CCCCCC2)CO1

ion formed	atom	proton affinity (kcal/mol)
C[NH2+]C1([N+](=O)[O-])CCC(CNC2CCCCCC2)CO1	N	216.4